**Geometry (calculated, isolated molecules, Å, at the energy minimum)**

50
C17H29N3O
H 1.2049 1.6305 2.1542
C -0.1935 -1.4753 -2.6345
H -0.2546 -1.3658 -5.1841
N -0.5350 -0.1931 -3.1040
C -0.0121 0.0237 0.2790
H 1.0176 -2.3329 -6.8466
C 0.7203 -3.6431 -3.1548
O 0.9962 2.6890 0.4018
H 1.7906 3.1455 0.6986
H 0.0987 2.1408 4.2951
H 2.1686 3.3472 3.7687
H -1.1551 3.3706 4.3809
C 0.9957 -2.8358 -5.8831
C -1.2139 0.4854 2.4576
C -1.7697 1.5360 3.4128
H 0.0930 -4.6342 0.6412
H 0.1499 0.1464 -3.7660
H 2.0070 -3.1682 -5.6546
C 0.5110 -4.0312 -1.8323
N 2.1343 3.9147 2.9313
C -1.0547 -0.9045 -0.3513
C 0.7666 4.3874 2.6871
C -0.4429 -1.8787 -1.3230
H 0.1549 -2.9740 1.2272
H -1.0554 3.6348 1.9031
H 0.3729 5.0119 3.4972
N 0.5529 -1.8911 -4.8779
C -0.1984 3.2269 2.4507
H 1.1583 -4.3414 -3.8524
H -2.6330 2.0228 2.9499
H -0.6515 0.4828 -2.3665
C -0.3156 -3.6358 0.4984
H 0.3545 -3.7204 -5.9608
C 0.3588 -2.3705 -3.5708
H -0.4271 -0.0840 2.9655
C 0.4209 2.1369 1.5763
H -1.9969 -0.2282 2.1984
H -1.4088 1.6114 0.6320
H 0.5644 0.5121 -0.5071
C -0.6159 1.0921 1.1860
C -0.7264 2.5991 3.7379
H 0.8023 -5.0258 -1.5211
H -1.5826 -1.4544 0.4261
H -1.3798 -3.6750 0.7375
H -1.8153 -0.3010 -0.8562
H -2.1279 1.0585 4.3260
H 2.7476 4.7013 3.0975
C -0.0789 -3.1743 -0.9144
H 0.7029 -0.5756 0.8523
H 0.8000 5.0067 1.7913
SMILES: CNc1ccc(C)c(CC[C@H]2CCC[C@@H](CN)[C@@H]2O)c1N

37
C15H16N4O2
H 0.1557 2.6398 6.1942
C -2.1534 -1.1829 -2.9534
N 0.4397 1.4600 3.9835
N 2.5511 4.3700 3.4686
H -1.6883 -3.0890 -6.9559
H 0.7579 -3.2243 -1.5010
C 0.5919 0.8965 2.7842
C -0.6739 -1.6859 -1.0992
H -2.2436 -0.2052 -1.0720
H -2.9817 -0.6148 -3.3583
C -1.2031 -3.1271 -5.9847
H 0.0358 -3.6310 -3.8001
H -0.8448 -0.5518 3.2847
H -1.1410 -4.1724 -5.6849
C -1.5296 -2.1508 -3.7585
N -2.0029 -2.3803 -5.0398
C -0.4717 -2.8801 -3.2133
C 1.0415 2.6227 4.2203
C -0.6195 -0.5758 1.1531
C -0.1895 -1.4825 0.2671
H 2.9306 4.3897 1.6433
C -0.0596 -0.4399 2.5355
H 2.2408 4.9918 4.2011
C 1.8417 3.2470 3.2307
C 1.3398 1.5522 1.8016
C -0.0639 -2.6457 -1.9040
H -1.4057 0.1221 0.8846
H 0.6070 -2.1534 0.5772
H 1.4284 1.1248 0.8114
O 1.2442 4.3179 5.8583
O 3.0599 5.0417 2.3542
C -1.7342 -0.9570 -1.6589
H -0.1850 -2.7366 -6.0828
H 0.6661 -1.2376 2.7123
C 0.7956 3.2350 5.5271
N 1.9584 2.7105 2.0079
H -2.4949 -1.5981 -5.4343
SMILES: CNc1ccc(/C=C/Cc2cnc(NO)c(C=O)n2)cc1